**Electron affinities of radicals (calculated, isolated molecules, 298.15 K, from a machine-learned potential, ±0.019 eV)**

radical: anion; electron affinity (eV)
- [NH]C(=O)CC1CO1: [NH-]C(=O)CC1CO1; 3.017
- [NH]C(=O)C[N+](=O)[O-]: [NH-]C(=O)C[N+](=O)[O-]; 3.589